## Enthalpies of isomers of C13H11N7O2S, computed (gas phase, 298.15 K, from a machine-learned potential, ±1 kcal/mol)

isomer: ΔH relative to the lowest isomer listed (kcal/mol)
- O=C(O)[C@H](Nc1cccnc1Sc1ccncc1)n1cnnn1: 0.0
- O=S(=O)(Nc1ncccn1)[C@H]1CCc2nc3cnnnc3cc21: 5.7
- O=S(=O)(Nc1cccc(/N=N/c2ccccc2)c1)c1nnn[nH]1: 38.5